Distorted molecules, computed positions (Å) and forces (eV/Å, ±0.009). Atoms in the order of the SMILES, hydrogens last

C#C/N=C\C=C/CCO

Energy above the relaxed shape: 1.138 eV

atom x y z Fx Fy Fz
C1 -2.710 0.295 -3.288 -1.740 2.175 -3.960
C2 -2.490 -0.171 -2.207 0.641 -0.457 0.600
N3 -2.198 -0.849 -1.111 -2.305 -1.928 -0.933
C4 -1.312 -0.541 -0.287 0.953 1.324 1.823
C5 -0.553 0.686 -0.483 3.416 0.587 2.236
C6 0.461 1.051 0.448 -3.308 -1.362 -1.382
C7 0.802 0.343 1.733 1.389 0.160 -0.556
C8 2.052 -0.512 1.472 -0.083 -3.157 2.912
O9 1.791 -1.666 0.584 0.835 0.629 3.731
H10 -3.111 0.797 -4.270 1.227 -1.448 2.725
H11 -1.240 -1.157 0.653 0.244 0.690 -1.231
H12 -0.640 1.252 -1.441 -0.114 -0.618 1.033
H13 1.027 1.900 0.205 0.788 1.077 -0.204
H14 0.072 -0.341 2.092 -0.869 -0.322 0.113
H15 1.066 1.011 2.577 -0.267 0.017 -0.668
H16 2.905 0.043 1.171 0.632 0.586 -0.684
H17 2.380 -1.005 2.526 -0.804 0.999 -2.429
H18 1.640 -1.253 -0.211 -0.636 1.048 -3.127

C[C@H]1CN1C(N)=O

Energy above the relaxed shape: 1.795 eV

atom x y z Fx Fy Fz
C1 -0.533 0.851 1.802 3.951 3.984 -5.641
C2 -0.557 -0.110 0.631 1.724 -2.886 2.648
C3 -1.471 -0.130 -0.501 0.110 5.928 1.991
N4 -0.078 0.285 -0.658 0.826 0.830 -0.506
C5 0.760 -0.618 -1.341 0.312 -1.022 -0.935
N6 2.119 -0.464 -1.174 -7.777 7.782 8.690
O7 0.313 -1.476 -2.064 -0.308 -0.495 -0.363
H8 0.478 1.082 2.242 -0.772 -0.743 -0.675
H9 -1.125 0.590 2.508 -4.008 -1.753 4.584
H10 -0.848 1.868 1.364 0.177 -1.330 0.822
H11 -0.208 -1.163 0.932 -0.467 1.464 -0.423
H12 -2.149 0.775 -0.476 0.602 -1.349 -0.600
H13 -1.751 -0.969 -0.929 -1.351 -3.827 -1.863
H14 2.278 0.521 -0.773 0.338 -2.411 -0.991
H15 2.696 -0.803 -1.719 6.642 -4.173 -6.737

N#C[C@H](Nc1ccc([N+](=O)[O-])cc1)C(=O)O

Energy above the relaxed shape: 1.877 eV

atom x y z Fx Fy Fz
N1 -1.226 -0.829 -3.164 -2.008 3.726 6.528
C2 -1.558 -0.220 -2.124 2.262 -4.064 -7.414
C3 -2.022 0.526 -0.965 1.757 2.541 -0.667
N4 -1.443 0.100 0.258 1.731 0.368 0.339
C5 -0.025 -0.083 0.456 -4.375 -1.133 1.542
C6 0.400 -0.846 1.562 1.154 1.487 -1.908
C7 1.769 -0.849 1.749 -2.286 -3.909 5.353
C8 2.666 -0.304 0.977 2.316 2.953 -4.212
N9 4.096 -0.338 1.203 0.469 -2.237 3.316
O10 4.447 -1.056 2.225 -0.349 1.901 -2.677
O11 4.838 0.287 0.478 0.069 -0.182 0.146
C12 2.250 0.412 -0.147 -3.095 -0.744 1.633
C13 0.838 0.535 -0.337 3.848 1.991 -3.212
C14 -3.545 0.445 -0.954 3.888 -1.658 3.963
O15 -4.049 -0.183 -0.077 -1.296 -1.006 0.776
O16 -4.104 1.142 -1.807 -0.277 2.736 -3.794
H17 -1.645 1.613 -1.079 -1.039 -1.381 -0.387
H18 -1.989 -0.608 0.620 -1.131 -1.735 1.258
H19 -0.248 -1.367 2.207 -0.668 -0.365 0.605
H20 2.087 -1.415 2.663 0.054 0.618 -1.045
H21 2.893 0.914 -0.770 1.448 0.860 -1.271
H22 0.546 1.139 -1.237 0.055 -0.742 1.128
H23 -5.013 1.054 -1.651 -2.527 -0.027 0.003